Proton affinities (computed, gas phase, 298.15 K, machine-learned potential, ±2 kJ/mol):

**O=[N+]([O-])c1ccc(C(Br)CO)cc1**

ion formed: atom | proton affinity (kJ/mol)
O=[N+]([O-])c1ccc(C(Br)C[OH2+])cc1: O | 759.9

**OC(Br)CC1CO1**

OC(Br)CC1C[OH+]1: O | 827.3

**OCC(Br)Br**

[OH2+]CC(Br)Br: O | 756.1

**OCC(Br)Cc1ccccc1**

[OH2+]CC(Br)Cc1ccccc1: O | 821.5